Electron affinities of radicals (computed, gas phase, 298.15 K, from a machine-learned potential, ±3 kJ/mol)

radical	anion	electron affinity (kJ/mol)
NCC1C[N]1	NCC1C[N-]1	100
[NH]CC1CN1	[NH-]CC1CN1	110
O=C(Nc1ncnc2c1CC[N]CC2)Nc1onc(S)c1[N+](=O)[O-]	O=C(Nc1ncnc2c1CC[N-]CC2)Nc1onc(S)c1[N+](=O)[O-]	171
COC1=C[N]c2cc(C3CC3)ccc21	COc1c[n-]c2cc(C3CC3)ccc12	195
O=C(Nc1ncnc2c1CCNCC2)Nc1onc([S])c1[N+](=O)[O-]	O=C(Nc1ncnc2c1CCNCC2)Nc1onc([S-])c1[N+](=O)[O-]	329
O=C([N]c1onc(S)c1[N+](=O)[O-])Nc1ncnc2c1CCNCC2	O=C([N-]c1onc(S)c1[N+](=O)[O-])Nc1ncnc2c1CCNCC2	400
O=C([N]c1ncnc2c1CCNCC2)Nc1onc(S)c1[N+](=O)[O-]	O=C([N-]c1ncnc2c1CCNCC2)Nc1onc(S)c1[N+](=O)[O-]	403